Conformers of Cc1nc(NCC#CS(N)(=O)=O)nnc1C(F)(F)F (computed, isolated molecules, atoms numbered as in the SMILES, hydrogens last, from a machine-learned potential, ±0.1 kcal/mol)

{"conformer": "1", "shape": "N3-C4-N5-C6 167°; C4-N5-C6-C7 -67°; C8-S9-N10-H26 -66°; N14-C15-C16-F17 -6°", "delta_e_kcal_per_mol": 0.00}
{"conformer": "2", "shape": "N3-C4-N5-C6 166°; C4-N5-C6-C7 -71°; C8-S9-N10-H26 -109°; N14-C15-C16-F17 -126°", "delta_e_kcal_per_mol": 1.02}
{"conformer": "3", "shape": "N3-C4-N5-C6 -15°; C4-N5-C6-C7 -72°; C8-S9-N10-H26 68°; N14-C15-C16-F17 -127°", "delta_e_kcal_per_mol": 1.25}
{"conformer": "4", "shape": "N3-C4-N5-C6 -15°; C4-N5-C6-C7 -73°; C8-S9-N10-H26 -114°; N14-C15-C16-F17 -126°", "delta_e_kcal_per_mol": 1.32}
{"conformer": "5", "shape": "N3-C4-N5-C6 -15°; C4-N5-C6-C7 -68°; C8-S9-N10-H26 -113°; N14-C15-C16-F17 -126°", "delta_e_kcal_per_mol": 1.50}